A distorted molecule, calculated positions (Å) and forces (eV/Å, ±0.009). Atoms in the order of the SMILES, hydrogens last

O=C(OCB(O)O)OCC1CC1:

Energy above the relaxed shape: 6.885 eV

O1: at (0.009, -0.211, -1.608); force (-1.283, 1.369, 1.070)
C2: at (-0.165, 0.513, -0.617); force (13.066, -8.776, -4.162)
O3: at (-1.048, 1.142, -0.251); force (-9.565, 7.784, 3.346)
C4: at (-2.185, 1.297, -1.162); force (-1.760, -4.163, -1.669)
B5: at (-3.446, 2.120, -0.518); force (1.978, -2.244, -5.683)
O6: at (-3.194, 2.573, 0.662); force (-26.495, 2.493, -6.625)
O7: at (-4.481, 2.206, -1.517); force (2.858, -0.539, 2.692)
O8: at (0.973, 0.577, 0.295); force (-4.424, 2.301, -0.057)
C9: at (1.995, -0.221, -0.047); force (4.970, -0.647, 0.428)
C10: at (1.769, -1.661, 0.421); force (5.152, 3.092, 1.244)
C11: at (3.150, -2.411, 1.112); force (-0.803, 3.985, -0.721)
C12: at (1.993, -1.880, 1.852); force (-3.646, -7.002, -2.171)
H13: at (-2.509, 0.132, -1.304); force (0.086, 2.408, 0.689)
H14: at (-1.915, 1.342, -2.265); force (0.381, 1.015, 1.553)
H15: at (-2.500, 2.552, 0.909); force (25.216, -1.031, 9.094)
H16: at (-5.123, 2.656, -1.026); force (-2.390, 1.218, 0.419)
H17: at (2.341, -0.007, -1.073); force (-0.591, -0.842, 0.070)
H18: at (2.979, 0.221, 0.543); force (-2.451, -1.143, -0.871)
H19: at (1.262, -2.334, -0.131); force (-1.954, -1.785, -1.569)
H20: at (3.280, -3.394, 0.855); force (0.019, -2.184, -0.250)
H21: at (4.070, -1.796, 1.109); force (-0.807, -0.361, -0.135)
H22: at (1.175, -2.711, 2.102); force (2.023, 1.169, -0.050)
H23: at (1.938, -1.315, 2.646); force (0.421, 3.883, 3.356)